# Torsional profiles, computed (isolated molecules, the rest relaxed at each angle, atoms numbered as in the SMILES, hydrogens last, machine-learned potential, ±0.004 eV)

## O=[N+]([O-])/C=C/Cl

O1-N2-C4-C5 angle (degrees): torsional energy (eV)
-150: 0.044
-120: 0.165
-90: 0.252
-60: 0.166
-30: 0.046
0: 0.000
30: 0.046
60: 0.166
90: 0.252
120: 0.165
150: 0.044
180: 0.000

## C[S@@](=O)Cc1ccccc1

S2-C4-C5-C6 angle (degrees): torsional energy (eV)
-150: 0.084
-120: 0.007
-90: 0.024
-60: 0.164
-30: 0.193
0: 0.161
30: 0.087
60: 0.005
90: 0.027
120: 0.159
150: 0.193
180: 0.160